Calculated effects of one substituent (isolated molecules, 298.15 K, ±2 kJ/mol)

Addition of hydrogen cyanide to the carbonyl group with C#N

substituent: molecule | product | reaction enthalpy (kJ/mol)
aminomethyl: NCC(C=O)CS | N#CC(O)C(CN)CS | -69
2-thienyl: O=CC(CS)c1cccs1 | N#CC(O)C(CS)c1cccs1 | -59
dimethylamino: CN(C)C(C=O)CS | CN(C)C(CS)C(O)C#N | -59
4-nitrophenyl: O=CC(CS)c1ccc([N+](=O)[O-])cc1 | N#CC(O)C(CS)c1ccc([N+](=O)[O-])cc1 | -54
isopropyl: CC(C)C(C=O)CS | CC(C)C(CS)C(O)C#N | -48

Proton affinity

substituent: molecule | product | proton affinity (kJ/mol)
methylsulfonyl: CS(=O)(=O)c1cnc(C=O)nc1 | CS(=O)(=O)c1cnc(C=O)[nH+]c1 | 863
methoxycarbonyl: COC(=O)c1cnc(C=O)nc1 | COC(=O)c1cnc(C=O)[nH+]c1 | 888
mercapto: O=Cc1ncc(S)cn1 | O=Cc1ncc(S)c[nH+]1 | 890
hydroxy: O=Cc1ncc(O)cn1 | O=Cc1ncc(O)c[nH+]1 | 892
tert-butyl: CC(C)(C)c1cnc(C=O)nc1 | CC(C)(C)c1cnc(C=O)[nH+]c1 | 919

substituent: molecule | product | proton affinity (kJ/mol)
hydroxy: CN(C)C(N)C(=O)NCO | CN(C)C(N)C(=[OH+])NCO | 917
methylthio: CSCNC(=O)C(N)N(C)C | CSCNC(=[OH+])C(N)N(C)C | 932
formyl: CN(C)C(N)C(=O)NCC=O | CN(C)C(N)C(=[OH+])NCC=O | 933
dimethylamino: CN(C)CNC(=O)C(N)N(C)C | CN(C)CNC(=[OH+])C(N)N(C)C | 950
cyclopropyl: CN(C)C(N)C(=O)NCC1CC1 | CN(C)C(N)C(=[OH+])NCC1CC1 | 953